Conformers (calculated, isolated molecules, atoms numbered as in the SMILES, hydrogens last, ±0.004 eV)

**CN(C)CC(=O)SC[SiH3]**

| conformer | shape | ΔE (eV) |
| --- | --- | --- |
| 1 | C1-N2-C4-C5 78°; N2-C4-C5-O6 -155°; C4-C5-S7-C8 174°; C5-S7-C8-Si9 -81° | 0.000 |
| 2 | C1-N2-C4-C5 -61°; N2-C4-C5-O6 -66°; C4-C5-S7-C8 -177°; C5-S7-C8-Si9 82° | 0.070 |
| 3 | C1-N2-C4-C5 -64°; N2-C4-C5-O6 -6°; C4-C5-S7-C8 176°; C5-S7-C8-Si9 -82° | 0.074 |
| 4 | C1-N2-C4-C5 -66°; N2-C4-C5-O6 0°; C4-C5-S7-C8 180°; C5-S7-C8-Si9 -180° | 0.091 |
| 5 | C1-N2-C4-C5 69°; N2-C4-C5-O6 -63°; C4-C5-S7-C8 -179°; C5-S7-C8-Si9 176° | 0.098 |

**CC(C)(C)C[C@H](O)CBr**

| conformer | shape | ΔE (eV) |
| --- | --- | --- |
| 1 | C1-C2-C5-C6 -57°; C2-C5-C6-O7 -73°; C5-C6-O7-H22 -174°; C5-C6-C8-Br9 180° | 0.000 |
| 2 | C1-C2-C5-C6 60°; C2-C5-C6-O7 -73°; C5-C6-O7-H22 -67°; C5-C6-C8-Br9 64° | 0.036 |
| 3 | C1-C2-C5-C6 54°; C2-C5-C6-O7 -87°; C5-C6-O7-H22 169°; C5-C6-C8-Br9 -72° | 0.072 |
| 4 | C1-C2-C5-C6 -83°; C2-C5-C6-O7 -174°; C5-C6-O7-H22 -178°; C5-C6-C8-Br9 177° | 0.077 |
| 5 | C1-C2-C5-C6 43°; C2-C5-C6-O7 -171°; C5-C6-O7-H22 -68°; C5-C6-C8-Br9 60° | 0.078 |

**O=C(O)c1ccnc(O)c1**

| conformer | shape | ΔE (eV) |
| --- | --- | --- |
| 1 | O1-C2-O3-H11 0°; O1-C2-C4-C5 1°; N7-C8-O9-H14 0° | 0.000 |
| 2 | O1-C2-O3-H11 0°; O1-C2-C4-C5 -180°; N7-C8-O9-H14 0° | 0.005 |
| 3 | O1-C2-O3-H11 0°; O1-C2-C4-C5 -180°; N7-C8-O9-H14 180° | 0.199 |
| 4 | O1-C2-O3-H11 0°; O1-C2-C4-C5 0°; N7-C8-O9-H14 180° | 0.210 |
| 5 | O1-C2-O3-H11 -173°; O1-C2-C4-C5 22°; N7-C8-O9-H14 0° | 0.255 |

**NN([C@H]1CC[C@]2(C(F)F)S[C@H](S(N)(=O)=O)C[C@@H]12)C(F)(F)F**

| conformer | shape | ΔE (eV) |
| --- | --- | --- |
| 1 | H22-N1-N2-C3 -90°; N1-N2-C3-C4 -71°; C5-C6-C7-F8 171°; S10-C11-S12-N13 47°; C11-S12-N13-H31 -65° | 0.000 |
| 2 | H22-N1-N2-C3 97°; N1-N2-C3-C4 -51°; C5-C6-C7-F8 173°; S10-C11-S12-N13 49°; C11-S12-N13-H31 -107° | 0.011 |
| 3 | H22-N1-N2-C3 -90°; N1-N2-C3-C4 -70°; C5-C6-C7-F8 170°; S10-C11-S12-N13 170°; C11-S12-N13-H31 123° | 0.029 |
| 4 | H22-N1-N2-C3 -84°; N1-N2-C3-C4 171°; C5-C6-C7-F8 174°; S10-C11-S12-N13 -66°; C11-S12-N13-H31 99° | 0.079 |
| 5 | H22-N1-N2-C3 159°; N1-N2-C3-C4 -170°; C5-C6-C7-F8 174°; S10-C11-S12-N13 170°; C11-S12-N13-H31 123° | 0.081 |

**NN([C@H]1CC[C@@]2(C(F)F)S[C@H](S(N)(=O)=O)C[C@H]12)C(F)(F)F**

| conformer | shape | ΔE (eV) |
| --- | --- | --- |
| 1 | H22-N1-N2-C3 92°; N1-N2-C3-C4 -51°; C5-C6-C7-F8 64°; S10-C11-S12-N13 53°; C11-S12-N13-H31 -103° | 0.000 |
| 2 | H22-N1-N2-C3 -150°; N1-N2-C3-C4 -50°; C5-C6-C7-F8 -54°; S10-C11-S12-N13 175°; C11-S12-N13-H31 119° | 0.055 |
| 3 | H22-N1-N2-C3 34°; N1-N2-C3-C4 -55°; C5-C6-C7-F8 -51°; S10-C11-S12-N13 53°; C11-S12-N13-H31 126° | 0.122 |
| 4 | H22-N1-N2-C3 83°; N1-N2-C3-C4 66°; C5-C6-C7-F8 62°; S10-C11-S12-N13 53°; C11-S12-N13-H31 -104° | 0.128 |
| 5 | H22-N1-N2-C3 -148°; N1-N2-C3-C4 149°; C5-C6-C7-F8 64°; S10-C11-S12-N13 54°; C11-S12-N13-H31 -105° | 0.135 |

**O=C(O)[C@H]1COC(=O)[C@@H]1c1ccco1**

| conformer | shape | ΔE (eV) |
| --- | --- | --- |
| 1 | O1-C2-O3-H15 -1°; O1-C2-C4-C5 -66°; C7-C9-C10-C11 7° | 0.000 |
| 2 | O1-C2-O3-H15 0°; O1-C2-C4-C5 -90°; C7-C9-C10-C11 118° | 0.005 |
| 3 | O1-C2-O3-H15 0°; O1-C2-C4-C5 -111°; C7-C9-C10-C11 13° | 0.031 |
| 4 | O1-C2-O3-H15 0°; O1-C2-C4-C5 7°; C7-C9-C10-C11 113° | 0.051 |
| 5 | O1-C2-O3-H15 -1°; O1-C2-C4-C5 86°; C7-C9-C10-C11 10° | 0.077 |